Geometry, computed (gas phase, Å, at the energy minimum):

**CON1CCC(C=O)CC1, C7H13NO2**

23
C7H13NO2
C 1.5031 0.7748 2.9245
C -0.6969 -1.3872 -0.4064
H 1.6772 -0.2850 3.1155
C 0.2327 1.3207 -0.0658
C -0.7058 -0.6546 0.9254
C -0.8091 -0.3844 -1.5584
N 0.3995 0.2945 0.9574
H 0.2376 -1.9443 -0.5024
H 1.0431 2.0380 0.0512
H 2.3512 1.1833 2.3733
O 0.2940 0.9723 2.2177
C -0.7808 -1.1106 -2.8749
H -0.5717 -1.3482 1.7537
H 1.3878 1.3043 3.8673
H -1.5402 -1.9084 -2.9853
C 0.2742 0.6747 -1.4412
H -0.7168 1.8530 0.0841
H -1.7981 0.0880 -1.4884
H -1.6623 -0.1324 1.0671
H 0.1531 1.4335 -2.2132
H -1.5185 -2.1048 -0.4341
O -0.0006 -0.8856 -3.7677
H 1.2474 0.2085 -1.5992

Rotational constants (GHz): 3.557, 0.682, 0.621

**CCCNc1cccc(CO)c1, C10H15NO**

27
C10H15NO
H -1.4344 1.8707 3.6590
C -0.2425 1.3215 1.2172
O 0.1857 -3.7136 0.3937
H -0.3555 1.3892 -2.8301
H 0.1892 3.3869 1.5434
C -0.0825 0.4329 -2.4022
C 1.0248 -3.3378 -0.6904
C 0.4804 -1.8966 -2.6770
C 0.4275 -0.9151 -0.4727
C -0.5759 2.6658 1.8355
C 0.1218 -0.6621 -3.2199
H 2.0269 -3.2807 -0.2674
H -1.0154 0.5877 1.4829
C 0.0692 0.3214 -1.0104
H -1.5244 3.0235 1.4259
H -0.9210 3.5509 3.7830
H 0.5412 -1.0408 0.5943
H 0.6327 -2.7534 -3.3193
C 0.6364 -2.0188 -1.3032
H -0.0019 -0.5581 -4.2890
H -0.7024 2.1411 -0.6277
H 1.0325 -4.1099 -1.4643
H 0.2785 2.2617 3.7813
H -0.7223 -3.6554 0.0891
N -0.0974 1.4483 -0.2178
C -0.6697 2.5840 3.3514
H 0.6988 0.9569 1.6348

Rotational constants (GHz): 1.409, 0.478, 0.365

**N#C[C@H]1O[C@H]1C1CCC1, C7H9NO**

18
C7H9NO
C 1.7951 -1.1327 -0.7741
C -2.0064 1.0558 0.8966
C -1.1846 0.5737 -0.2248
H 2.0584 -1.9005 -1.4965
O -1.4870 1.9641 -0.0696
C 0.2348 0.1576 -0.0564
H -3.0800 0.9223 0.8770
N -0.9908 1.1823 3.2931
C -1.4353 1.1402 2.2265
H 0.5692 -0.0232 -2.2065
H 0.6906 0.7187 0.7593
H -0.2091 -1.9475 -0.4497
C 1.1496 0.1668 -1.3029
H 0.6476 -1.7485 1.0928
C 0.5318 -1.3535 0.0869
H -1.7258 0.1035 -1.0409
H 1.7814 1.0366 -1.4598
H 2.6606 -0.9159 -0.1509

Rotational constants (GHz): 3.052, 1.085, 0.904

**O=C(NCF)NOC(F)(F)F, C3H4F4N2O2**

15
C3H4F4N2O2
H -1.3301 1.3329 -2.4274
N 0.2193 -1.0205 0.9229
C -0.8371 -0.7711 0.0207
H -0.0286 1.0421 -0.4458
H -2.2372 -0.1568 -1.9834
O -1.7120 -1.5947 -0.0890
C 2.2394 -0.0050 1.1118
O 0.8995 0.1494 1.3499
C -1.7424 0.7368 -1.6189
F 2.7450 -1.0401 1.7601
F -2.6909 1.5186 -0.9799
F 2.8139 1.1017 1.5386
H -0.1286 -1.4950 1.7459
N -0.7093 0.3596 -0.7266
F 2.4991 -0.1579 -0.1789

Rotational constants (GHz): 2.191, 0.557, 0.498

**CC(C)[C@]1(S)NC[C@H](OC(=O)c2coc(C#N)n2)S1, C11H13N3O3S2**

32
C11H13N3O3S2
H -0.4200 -0.6188 1.3991
C 2.3019 -1.7930 2.4658
H 0.6384 -1.9983 0.3605
O -1.1762 1.1698 -0.4080
H 1.2359 -0.6499 -0.6199
C 2.0871 -0.7324 1.3886
C -1.5859 0.8105 -2.6718
C 1.5132 -1.3864 0.1318
H 2.8397 -2.6392 2.0397
H 3.0547 -0.2931 1.1371
C -0.5765 1.9336 0.6622
S 1.2156 1.8312 0.6175
C -0.9907 1.2355 1.9527
N -2.0695 -0.4701 -2.4583
C -1.6403 1.0940 -3.9975
H -0.8174 1.9097 2.7894
H 1.7519 0.2359 4.1976
H 1.3473 -2.1570 2.8467
H 2.2587 -2.0529 -0.2994
O -0.6156 2.7992 -1.8654
O -2.1524 0.0170 -4.6385
S 1.9026 1.2703 3.3583
H 2.8882 -1.4138 3.2994
C 1.2183 0.4381 1.8818
H -1.3717 1.9482 -4.5889
C -2.9276 -2.1392 -4.0108
N -3.3712 -3.1636 -4.3128
N -0.1513 0.0593 2.1041
C -2.3818 -0.8755 -3.6431
C -1.0726 1.7111 -1.6229
H -2.0397 0.9504 1.9214
H -0.8933 2.9694 0.5839

Rotational constants (GHz): 0.614, 0.165, 0.144

**CC(C)[C@]1(S)NC[C@@H](OC(=O)c2coc(C#N)n2)S1, C11H13N3O3S2**

32
C11H13N3O3S2
N -0.8996 -4.9528 -0.0116
N -2.8675 -7.7337 0.8871
S -0.1846 1.0177 -1.5893
H -1.0415 2.9030 1.8191
H -2.8784 -2.3141 0.0061
C 1.5516 -0.0800 0.0585
C -2.0843 -5.3401 0.3203
C -2.5105 -6.6636 0.6323
C 1.0776 3.0567 -0.1555
H 2.2368 4.4639 0.9819
H 0.0804 0.3270 1.3857
H 2.4389 0.4069 -0.3434
O 1.1811 -3.0888 -0.8725
S -1.4812 2.2524 0.7325
C 1.4254 3.7574 1.1537
C 0.5191 4.0529 -1.1618
N 0.8031 0.8421 0.8971
H -0.4048 4.4954 -0.7903
C -2.3368 -3.2401 0.0365
H 1.9988 2.6321 -0.5669
H 1.2396 4.8544 -1.3206
C 0.6426 -0.4846 -1.0999
H 0.3167 3.5896 -2.1260
C 0.0713 -2.7176 -0.6081
H 0.5765 4.3294 1.5305
H 1.7401 3.0454 1.9133
H 1.8637 -0.9485 0.6341
H 1.1819 -0.9171 -1.9384
O -0.3477 -1.4371 -0.6449
O -3.0214 -4.3589 0.3731
C 0.1594 1.8405 0.0669
C -1.0462 -3.5897 -0.1997

Rotational constants (GHz): 0.891, 0.128, 0.122